Reaction enthalpies from bond strengths (computed, gas phase, 298.15 K, bond dissociation enthalpies in kcal/mol, ±0.5 kcal/mol)

CSCC(N)COC(C)=O + C (methane) -> CC (ethane) + CC(=O)OCC(N)CS; broken C-S in CSCC(N)COC(C)=O 73.6, C-H in C (methane) 104.7; formed C-C in CC (ethane) 90.0, S-H in CC(=O)OCC(N)CS 87.0; ΔH 178.3 - 177.0 = 1.3 kcal/mol

CSCC(N)C[N+](=O)[O-] + Cl (hydrogen chloride) -> CSCC(N)CCl + O=[NH+][O-]; broken C-N in CSCC(N)C[N+](=O)[O-] 61.6, Cl-H in Cl (hydrogen chloride) 103.0; formed C-Cl in CSCC(N)CCl 85.6, N-H in O=[NH+][O-] 70.4; ΔH 164.6 - 156.0 = 8.6 kcal/mol

N#CCC(N)CCl + Cl (hydrogen chloride) -> NCl + N#CCCCCl; broken N-C in N#CCC(N)CCl 87.6, Cl-H in Cl (hydrogen chloride) 103.0; formed N-Cl in NCl 61.3, C-H in N#CCCCCl 100.0; ΔH 190.6 - 161.3 = 29.3 kcal/mol